Acidities of COC(=O)CCC(C)C(C)(C)C, computed (gas phase, 298.15 K, machine-learned potential, ±0.02 eV)

ion formed	atom	deprotonation enthalpy (eV)
COC(=O)[CH-]CC(C)C(C)(C)C	C	15.985